Enthalpies of homolysis, calculated (gas phase, 298.15 K, ±0.02 eV)

CS(=O)CC(N)=O

bond: radicals formed; enthalpy of homolysis (eV)
N-H: CS(=O)CC([NH])=O + hydrogen atom, [H]; 4.966
C-N: CS(=O)C[C]=O + amino radical, [NH2]; 4.498
C-H: [CH2]S(=O)CC(N)=O + hydrogen atom, [H]; 4.422
C-H: CS(=O)[CH]C(N)=O + hydrogen atom, [H]; 4.217
C-C: [CH2]S(C)=O + N[C]=O; 3.907
C-S: methyl radical, [CH3] + NC(=O)C[S]=O; 2.466
C-S: C[S]=O + [CH2]C(N)=O; 2.330

CSC(=O)CB(O)O

B-O: CSC(=O)C[B]O + hydroxyl radical, [OH]; 6.518
O-H: CSC(=O)CB([O])O + hydrogen atom, [H]; 5.044
C-B: [CH2]C(=O)SC + O[B]O; 4.501
C-H: [CH2]SC(=O)CB(O)O + hydrogen atom, [H]; 4.158
C-H: CSC(=O)[CH]B(O)O + hydrogen atom, [H]; 4.013
C-C: CS[C]=O + [CH2]B(O)O; 3.632
C-S: methyl radical, [CH3] + O=C([S])CB(O)O; 3.389
C-S: C[S] + O=[C]CB(O)O; 3.329

CSC(=O)CC(=O)O

O-H: CSC(=O)CC([O])=O + hydrogen atom, [H]; 4.798
C-O: CSC(=O)C[C]=O + hydroxyl radical, [OH]; 4.720
C-H: [CH2]SC(=O)CC(=O)O + hydrogen atom, [H]; 4.161
C-H: CSC(=O)[CH]C(=O)O + hydrogen atom, [H]; 3.949
C-C: [CH2]C(=O)SC + O=[C]O; 3.672
C-S: methyl radical, [CH3] + O=C(O)CC(=O)[S]; 3.419
C-C: CS[C]=O + [CH2]C(=O)O; 3.298
C-S: C[S] + O=[C]CC(=O)O; 3.264